Distorted molecules: calculated forces (eV/Å, ±0.009) and positions (Å); atoms in the order of the SMILES, hydrogens last

## C[Si](C)(C)CC(=O)OCS

Energy above the relaxed shape: 0.994 eV

atom Fx Fy Fz x y z
C1 3.591 0.948 0.182 0.015 -1.888 -0.338
Si2 0.244 0.137 -0.012 -1.034 -0.380 -0.641
C3 0.017 -0.052 0.014 -2.838 -0.843 -0.761
C4 -0.040 -0.015 -0.007 -0.477 0.517 -2.175
C5 -0.007 0.005 -0.019 -0.866 0.801 0.839
C6 0.049 0.035 -0.017 0.548 1.198 1.052
O7 -0.032 -0.045 0.016 1.119 2.113 0.507
O8 0.001 0.013 0.026 1.176 0.359 1.913
C9 -0.016 0.001 0.022 2.567 0.612 2.085
S10 0.037 0.010 0.008 3.592 0.039 0.720
H11 -4.361 -1.081 -0.251 1.389 -1.550 -0.257
H12 0.269 0.026 0.059 -0.261 -2.380 0.595
H13 0.261 0.020 -0.017 -0.109 -2.609 -1.148
H14 -0.010 0.002 -0.001 -3.175 -1.358 0.140
H15 -0.010 -0.004 -0.007 -3.006 -1.509 -1.608
H16 0.012 0.008 0.002 -3.465 0.039 -0.901
H17 -0.004 0.002 -0.004 -1.121 1.372 -2.388
H18 0.015 -0.008 0.012 0.540 0.892 -2.059
H19 0.002 0.007 0.008 -0.499 -0.145 -3.042
H20 -0.006 -0.001 0.011 -1.258 0.306 1.726
H21 0.002 -0.014 0.005 -1.448 1.697 0.625
H22 0.001 -0.001 -0.003 2.734 1.672 2.246
H23 -0.007 0.001 -0.014 2.859 0.040 2.959
H24 -0.006 0.002 -0.013 3.336 1.081 -0.076

## O=C(O)[C@H](c1ccccc1)C(F)F

Energy above the relaxed shape: 5.400 eV

atom Fx Fy Fz x y z
O1 1.116 -4.347 -4.053 -2.454 0.820 1.556
C2 -1.515 4.320 7.735 -2.090 -0.220 0.816
O3 -1.950 1.828 0.914 -2.223 -1.453 1.426
C4 -9.571 -6.898 -4.915 -1.205 -0.101 -0.332
C5 8.958 1.990 4.423 0.100 -0.131 -0.160
C6 5.727 -4.443 -3.906 0.638 0.871 0.753
C7 -1.621 -0.627 -1.033 2.084 1.010 0.934
C8 -15.165 -1.720 -3.030 3.059 0.196 0.330
C9 1.717 0.341 0.320 2.402 -0.931 -0.347
C10 1.317 0.526 -1.575 1.010 -1.117 -0.548
C11 -0.791 7.474 0.826 -1.774 0.730 -1.411
F12 2.231 -1.152 0.005 -3.157 0.634 -1.653
F13 -1.145 -0.932 1.096 -1.040 0.747 -2.572
H14 2.179 -0.500 -2.896 -2.829 -1.240 2.285
H15 1.073 2.276 0.770 -1.541 -1.243 -0.816
H16 -3.485 3.656 2.283 0.154 1.587 1.191
H17 0.452 0.822 0.787 2.359 1.833 1.530
H18 11.315 -0.266 2.794 3.912 0.134 0.586
H19 -0.903 0.368 0.013 3.123 -1.701 -0.694
H20 0.045 0.359 0.930 0.709 -1.896 -1.280
H21 0.016 -3.073 -1.489 -1.717 1.925 -0.945